Vibrations (calculated, isolated molecules, harmonic):

C[S@](=O)c1ccc(S)[nH]1, C5H7NOS2:

Frequencies (harmonic, cm-1): 40, 106, 125, 186, 206, 231, 294, 299, 366, 388, 458, 557, 595, 633, 676, 694, 794, 868, 947, 951, 962, 971, 977, 1056, 1088, 1121, 1245, 1262, 1330, 1400, 1444, 1451, 1457, 1467, 1562, 2672, 3043, 3154, 3159, 3250, 3265, 3612
Zero-point energy: 301 kJ/mol
Entropy at 298.15 K (vibrations below 60 cm^-1 counted as 60): 407.6 J/(mol K)
Rotational constants (GHz): 2.701, 0.654, 0.578

C#Cc1coc(S(C)(=O)=O)n1, C6H5NO3S:

Frequencies (harmonic, cm-1): 24, 92, 103, 169, 190, 194, 292, 305, 321, 384, 449, 502, 536, 550, 619, 632, 664, 686, 725, 785, 802, 950, 981, 990, 997, 1141, 1182, 1216, 1265, 1317, 1360, 1398, 1452, 1457, 1566, 1596, 2189, 3069, 3174, 3195, 3308, 3462
Zero-point energy: 277 kJ/mol
Entropy at 298.15 K (vibrations below 60 cm^-1 counted as 60): 421.5 J/(mol K)
Rotational constants (GHz): 2.541, 0.571, 0.514

C[C@H]1OC[C@H]2CCCCC[C@@H]21, C10H18O:

Frequencies (harmonic, cm-1): 55, 108, 140, 188, 213, 226, 282, 299, 346, 361, 434, 468, 481, 525, 584, 704, 755, 800, 828, 860, 879, 912, 943, 949, 970, 1028, 1045, 1052, 1070, 1083, 1100, 1108, 1139, 1160, 1173, 1183, 1216, 1226, 1243, 1258, 1277, 1290, 1318, 1329, 1336, 1358, 1366, 1376, 1384, 1393, 1397, 1399, 1406, 1413, 1431, 1487, 1490, 1493, 1496, 1501, 1505, 1510, 1526, 2944, 3007, 3009, 3014, 3015, 3017, 3024, 3027, 3030, 3042, 3055, 3057, 3067, 3072, 3077, 3085, 3120, 3130
Zero-point energy: 704 kJ/mol
Entropy at 298.15 K (vibrations below 60 cm^-1 counted as 60): 416.3 J/(mol K)
Rotational constants (GHz): 1.773, 0.878, 0.654

C[C@H]1OC[C@@H]2CCCCC[C@H]21, C10H18O:

Frequencies (harmonic, cm-1): 64, 100, 138, 183, 228, 272, 296, 308, 326, 369, 409, 446, 499, 515, 633, 708, 745, 774, 822, 851, 882, 908, 940, 958, 976, 1029, 1036, 1044, 1066, 1089, 1090, 1104, 1138, 1152, 1167, 1176, 1204, 1219, 1245, 1252, 1290, 1303, 1312, 1325, 1339, 1341, 1370, 1371, 1385, 1391, 1397, 1401, 1414, 1417, 1421, 1489, 1491, 1494, 1497, 1503, 1507, 1512, 1529, 2988, 2991, 3016, 3020, 3022, 3024, 3029, 3032, 3034, 3038, 3052, 3063, 3070, 3075, 3080, 3087, 3116, 3128
Zero-point energy: 704 kJ/mol
Entropy at 298.15 K (vibrations below 60 cm^-1 counted as 60): 414.6 J/(mol K)
Rotational constants (GHz): 1.792, 0.892, 0.673